Computed conformers (isolated molecules, atoms numbered as in the SMILES, hydrogens last, ±0.1 kcal/mol)

**CP(C)[C@@H]1CC[C@@H]1[C@H](F)c1ccccc1**

conformer: shape | energy above the lowest (kcal/mol)
- 1: C1-P2-C4-C5 -175°; C6-C7-C8-F9 -177°; C7-C8-C10-C11 -103° | 0.00
- 2: C1-P2-C4-C5 -71°; C6-C7-C8-F9 -172°; C7-C8-C10-C11 -105° | 0.81
- 3: C1-P2-C4-C5 -68°; C6-C7-C8-F9 -50°; C7-C8-C10-C11 117° | 1.83
- 4: C1-P2-C4-C5 43°; C6-C7-C8-F9 -167°; C7-C8-C10-C11 -105° | 2.48
- 5: C1-P2-C4-C5 34°; C6-C7-C8-F9 -180°; C7-C8-C10-C11 -97° | 2.53

**CP(C)[C@@H]1CC[C@H]1[C@@H](F)c1ccccc1**

- 1: C1-P2-C4-C5 -65°; C6-C7-C8-F9 50°; C7-C8-C10-C11 63° | 0.00
- 2: C1-P2-C4-C5 -79°; C6-C7-C8-F9 50°; C7-C8-C10-C11 -100° | 0.16
- 3: C1-P2-C4-C5 -168°; C6-C7-C8-F9 172°; C7-C8-C10-C11 99° | 0.78
- 4: C1-P2-C4-C5 79°; C6-C7-C8-F9 54°; C7-C8-C10-C11 65° | 1.26
- 5: C1-P2-C4-C5 -51°; C6-C7-C8-F9 48°; C7-C8-C10-C11 -102° | 1.48

**CP(C)[C@@H]1CC[C@H]1[C@H](F)c1ccccc1**

- 1: C1-P2-C4-C5 178°; C6-C7-C8-F9 -68°; C7-C8-C10-C11 -103° | 0.00
- 2: C1-P2-C4-C5 -73°; C6-C7-C8-F9 57°; C7-C8-C10-C11 101° | 0.50
- 3: C1-P2-C4-C5 -68°; C6-C7-C8-F9 -180°; C7-C8-C10-C11 -88° | 0.69
- 4: C1-P2-C4-C5 40°; C6-C7-C8-F9 53°; C7-C8-C10-C11 -83° | 0.80
- 5: C1-P2-C4-C5 170°; C6-C7-C8-F9 56°; C7-C8-C10-C11 100° | 1.19

**C=C(C)C/C(=N/C)C(C)(C)C**

- 1: C1-C2-C4-C5 126°; C2-C4-C5-N6 99°; C4-C5-C8-C9 -20° | 0.00
- 2: C1-C2-C4-C5 -26°; C2-C4-C5-N6 103°; C4-C5-C8-C9 113° | 0.60
- 3: C1-C2-C4-C5 26°; C2-C4-C5-N6 -100°; C4-C5-C8-C9 -122° | 0.67
- 4: C1-C2-C4-C5 112°; C2-C4-C5-N6 -6°; C4-C5-C8-C9 139° | 1.28

**C=C(C)C/C(=N\C)C(C)(C)C**

- 1: C1-C2-C4-C5 -7°; C2-C4-C5-N6 83°; C4-C5-C8-C9 50° | 0.00
- 2: C1-C2-C4-C5 -135°; C2-C4-C5-N6 60°; C4-C5-C8-C9 59° | 1.12
- 3: C1-C2-C4-C5 123°; C2-C4-C5-N6 106°; C4-C5-C8-C9 87° | 1.51

**CC(=O)NC1([C@@H](N)OCOC(F)(F)F)CC1**

- 1: C1-C2-N4-C5 180°; C2-N4-C5-C6 83°; N4-C5-C6-N7 -65°; C5-C6-N7-H22 -115°; C5-C6-O8-C9 -179°; hydrogen bond N7-H···O3 2.07 Å | 0.00
- 2: C1-C2-N4-C5 -180°; C2-N4-C5-C6 80°; N4-C5-C6-N7 -78°; C5-C6-N7-H22 35°; C5-C6-O8-C9 101°; hydrogen bond N7-H···O3 2.07 Å | 1.38
- 3: C1-C2-N4-C5 -172°; C2-N4-C5-C6 75°; N4-C5-C6-N7 76°; C5-C6-N7-H22 -176°; C5-C6-O8-C9 96° | 2.36
- 4: C1-C2-N4-C5 167°; C2-N4-C5-C6 -86°; N4-C5-C6-N7 -64°; C5-C6-N7-H22 174°; C5-C6-O8-C9 77° | 2.98
- 5: C1-C2-N4-C5 172°; C2-N4-C5-C6 -84°; N4-C5-C6-N7 49°; C5-C6-N7-H22 172°; C5-C6-O8-C9 141° | 3.47